## Enthalpies of homolysis (calculated, gas phase, 298.15 K, some bonds left out, machine-learned potential, ±0.5 kcal/mol)

### C#CC(=O)C=CC=C

| bond | radicals formed | enthalpy of homolysis (kcal/mol) |
| --- | --- | --- |
| C-H | C#CC(=O)C=C[C]=C + [H] | 98.0 |
| C-C | C#C[C]=O + [CH]=CC=C | 98.3 |
| C-H | C#CC(=O)C=[C]C=C + [H] | 102.9 |
| C-H | [CH]=CC=CC(=O)C#C + [H] | 112.1 |
| C-H | C#CC(=O)[C]=CC=C + [H] | 112.6 |
| C-C | [C]#C + C=CC=C[C]=O | 115.4 |
| C-C | [CH]=CC(=O)C#C + [CH]=C | 117.9 |
| C-H | [C]#CC(=O)C=CC=C + [H] | 132.0 |

### CC(=O)CC(N)C(=O)O

| bond | radicals formed | enthalpy of homolysis (kcal/mol) |
| --- | --- | --- |
| C-C | [CH2]C(C)=O + N[CH]C(=O)O | 66.6 |
| C-H | CC(=O)C[C](N)C(=O)O + [H] | 79.3 |
| C-N | CC(=O)C[CH]C(=O)O + [NH2] | 82.3 |
| C-C | CC(=O)C[CH]N + O=[C]O | 86.1 |
| C-C | C[C]=O + [CH2]C(N)C(=O)O | 86.3 |
| C-C | [CH3] + NC(C[C]=O)C(=O)O | 86.6 |
| C-H | CC(=O)[CH]C(N)C(=O)O + [H] | 93.8 |
| C-H | [CH2]C(=O)CC(N)C(=O)O + [H] | 96.7 |
| N-H | CC(=O)CC([NH])C(=O)O + [H] | 102.6 |
| C-O | CC(=O)CC(N)[C]=O + [OH] | 109.5 |
| O-H | CC(=O)CC(N)C([O])=O + [H] | 111.3 |

### OOCc1cccs1

| bond | radicals formed | enthalpy of homolysis (kcal/mol) |
| --- | --- | --- |
| O-O | [OH] + [O]Cc1cccs1 | 45.8 |
| C-O | [O]O + [CH2]c1cccs1 | 55.1 |
| O-H | [O]OCc1cccs1 + [H] | 86.7 |
| C-H | OOCc1c[c]cs1 + [H] | 115.6 |
| C-H | OOCc1[c]ccs1 + [H] | 115.8 |
| C-H | OOCc1cc[c]s1 + [H] | 117.5 |

### [N-]=[N+]=CCCCO

| bond | radicals formed | enthalpy of homolysis (kcal/mol) |
| --- | --- | --- |
| C-C | [CH2]C=[N+]=[N-] + [CH2]CO | 72.0 |
| C-H | [N-]=[N+]=C[CH]CCO + [H] | 74.0 |
| C-C | [CH]=[N+]=[N-] + [CH2]CCO | 86.8 |
| C-C | [CH2]CC=[N+]=[N-] + [CH2]O | 87.6 |
| C-O | [CH2]CCC=[N+]=[N-] + [OH] | 94.8 |
| C-H | [N-]=[N+]=CCC[CH]O + [H] | 95.0 |
| C-H | [N-]=[N+]=[C]CCCO + [H] | 95.1 |
| C-H | [N-]=[N+]=CC[CH]CO + [H] | 100.3 |
| O-H | [N-]=[N+]=CCCC[O] + [H] | 105.4 |

### CC(=O)NCP(C)C

| bond | radicals formed | enthalpy of homolysis (kcal/mol) |
| --- | --- | --- |
| C-P | [CH2]NC(C)=O + C[P]C | 66.0 |
| C-P | C[P]CNC(C)=O + [CH3] | 75.0 |
| C-C | [CH3] + CP(C)CN[C]=O | 88.2 |
| C-N | CC([NH])=O + [CH2]P(C)C | 89.8 |
| C-H | CC(=O)N[CH]P(C)C + [H] | 89.9 |
| C-N | C[C]=O + CP(C)C[NH] | 94.5 |
| C-H | [CH2]P(C)CNC(C)=O + [H] | 96.6 |
| C-H | [CH2]C(=O)NCP(C)C + [H] | 98.6 |
| N-H | CC(=O)[N]CP(C)C + [H] | 102.8 |

### CCc1ccnnn1

| bond | radicals formed | enthalpy of homolysis (kcal/mol) |
| --- | --- | --- |
| C-C | [CH3] + [CH2]c1ccnnn1 | 80.2 |
| C-H | C[CH]c1ccnnn1 + [H] | 88.2 |
| C-C | [CH2]C + [c]1ccnnn1 | 100.2 |
| C-H | [CH2]Cc1ccnnn1 + [H] | 102.2 |
| C-H | CCc1c[c]nnn1 + [H] | 107.2 |
| C-H | CCc1[c]cnnn1 + [H] | 110.8 |

### C=C(C)C(=C=O)CSC

| bond | radicals formed | enthalpy of homolysis (kcal/mol) |
| --- | --- | --- |
| C-S | [CH2]C(=C=O)C(=C)C + C[S] | 64.0 |
| C-S | C=C(C)C(=C=O)C[S] + [CH3] | 74.6 |
| C-C | C=C(C)[C]=C=O + [CH2]SC | 78.1 |
| C-H | C=C(C)C(=C=O)[CH]SC + [H] | 89.4 |
| C-H | [CH2]C(=C)C(=C=O)CSC + [H] | 90.4 |
| C-H | [CH2]SCC(=C=O)C(=C)C + [H] | 94.1 |
| C-C | C=[C]C(=C=O)CSC + [CH3] | 97.3 |
| C-C | C=[C]C + CSC[C]=C=O | 103.0 |
| C-H | [CH]=C(C)C(=C=O)CSC + [H] | 112.5 |

### SCC=Cc1ccco1

| bond | radicals formed | enthalpy of homolysis (kcal/mol) |
| --- | --- | --- |
| C-S | [SH] + [CH2]C=Cc1ccco1 | 54.5 |
| C-H | S[CH]C=Cc1ccco1 + [H] | 77.9 |
| S-H | [S]CC=Cc1ccco1 + [H] | 87.7 |
| C-C | [CH2]S + [CH]=Cc1ccco1 | 97.1 |
| C-H | SCC=[C]c1ccco1 + [H] | 106.0 |
| C-H | SC[C]=Cc1ccco1 + [H] | 110.5 |
| C-H | SCC=Cc1cc[c]o1 + [H] | 119.9 |
| C-H | SCC=Cc1c[c]co1 + [H] | 120.0 |
| C-H | SCC=Cc1[c]cco1 + [H] | 120.0 |
| C-C | [CH]=CCS + [c]1ccco1 | 127.2 |